Bond lengths and angles, calculated (gas phase, atoms numbered as in the SMILES, hydrogens last)

**C#CCNCO**

bond    length (Å)
C1#C2   1.207
C2-C3   1.476
C3-N4   1.453
N4-C5   1.438
C5-O6   1.417
C1-H7   1.062
C3-H8   1.089
C3-H9   1.091
N4-H10  1.011
C5-H11  1.086
C5-H12  1.094
O6-H13  0.961

angle     value (degrees)
C1-C2-C3  179.2
C2-C3-N4  116.4
C3-N4-C5  115.5
N4-C5-O6  115.9

**C#CCNCOC**

bond    length (Å)
C1#C2   1.205
C2-C3   1.461
C3-N4   1.459
N4-C5   1.432
C5-O6   1.419
O6-C7   1.409
C1-H8   1.061
C3-H9   1.095
C3-H10  1.091
N4-H11  1.010
C5-H12  1.093
C5-H13  1.088
C7-H14  1.094
C7-H15  1.086
C7-H16  1.095

angle     value (degrees)
C1-C2-C3  178.5
C2-C3-N4  110.6
C3-N4-C5  113.5
N4-C5-O6  116.2
C5-O6-C7  112.6

**C#CCNCc1ccccc1**

bond     length (Å)
C1#C2    1.206
C2-C3    1.472
C3-N4    1.459
N4-C5    1.462
C5-C6    1.507
C6:C7    1.396
C7:C8    1.388
C8:C9    1.393
C9:C10   1.389
C10:C11  1.393
C11:C6   1.391
C1-H12   1.062
C3-H13   1.090
C3-H14   1.089
N4-H15   1.012
C5-H16   1.091
C5-H17   1.097
C7-H18   1.082
C8-H19   1.081
C9-H20   1.081
C10-H21  1.081
C11-H22  1.083

angle       value (degrees)
C1-C2-C3    177.7
C2-C3-N4    114.6
C3-N4-C5    113.1
N4-C5-C6    111.0
C5-C6-C7    120.2
C5-C6-C11   120.8
C7-C6-C11   119.0
C6-C7-C8    120.5
C7-C8-C9    120.2
C8-C9-C10   119.7
C9-C10-C11  120.0
C10-C11-C6  120.7